Vibrations (computed, gas phase, harmonic)

**C[C@H](c1nncs1)[C@H](N)c1cnnnc1, C8H10N6S**

Harmonic vibrations (cm^-1): 33, 40, 68, 90, 139, 195, 214, 228, 264, 270, 314, 353, 365, 370, 437, 503, 550, 566, 597, 635, 656, 672, 735, 779, 790, 827, 833, 867, 900, 916, 953, 957, 992, 1009, 1046, 1057, 1086, 1095, 1116, 1129, 1194, 1215, 1231, 1258, 1274, 1281, 1340, 1358, 1388, 1389, 1420, 1423, 1443, 1489, 1507, 1515, 1571, 1613, 1666, 3031, 3038, 3069, 3113, 3127, 3170, 3187, 3248, 3486, 3589
Zero-point energy: 498 kJ/mol
Entropy at 298.15 K (vibrations below 60 cm^-1 counted as 60): 479.0 J/(mol K)
Rotational constants (GHz): 0.790, 0.484, 0.424

**C[C@H](c1nncs1)[C@@H](N)c1cnnnc1, C8H10N6S**

Harmonic vibrations (cm^-1): 27, 42, 50, 68, 131, 178, 206, 215, 231, 256, 315, 331, 352, 368, 416, 509, 532, 582, 606, 637, 659, 673, 751, 772, 792, 830, 841, 896, 912, 933, 951, 956, 995, 1014, 1055, 1068, 1089, 1093, 1100, 1127, 1171, 1194, 1235, 1254, 1262, 1301, 1347, 1368, 1388, 1403, 1415, 1426, 1450, 1498, 1506, 1512, 1575, 1622, 1665, 3000, 3042, 3050, 3123, 3131, 3177, 3198, 3246, 3498, 3581
Zero-point energy: 498 kJ/mol
Entropy at 298.15 K (vibrations below 60 cm^-1 counted as 60): 488.0 J/(mol K)
Rotational constants (GHz): 1.613, 0.260, 0.254

**C[C@H](c1nncs1)[C@@]12NCC[C@H]1c1onnc1CN2, C11H14N6OS**

Harmonic vibrations (cm^-1): 21, 65, 79, 89, 144, 153, 184, 210, 233, 243, 260, 263, 292, 300, 360, 384, 413, 435, 486, 520, 547, 568, 580, 597, 623, 657, 667, 693, 735, 743, 770, 778, 801, 808, 827, 869, 880, 913, 938, 968, 978, 995, 1017, 1034, 1051, 1068, 1075, 1102, 1118, 1140, 1156, 1159, 1205, 1212, 1233, 1246, 1253, 1256, 1269, 1299, 1319, 1329, 1363, 1378, 1391, 1404, 1410, 1428, 1434, 1437, 1459, 1467, 1498, 1504, 1509, 1515, 1520, 1534, 1646, 3005, 3031, 3053, 3053, 3079, 3092, 3097, 3106, 3127, 3144, 3150, 3246, 3533, 3578
Zero-point energy: 687 kJ/mol
Entropy at 298.15 K (vibrations below 60 cm^-1 counted as 60): 518.7 J/(mol K)
Rotational constants (GHz): 0.530, 0.359, 0.294

**C[C@H](c1nncs1)[C@@]12NCC[C@@H]1c1onnc1CN2, C11H14N6OS**

Harmonic vibrations (cm^-1): 29, 38, 64, 89, 94, 134, 162, 194, 203, 228, 259, 275, 284, 317, 371, 376, 406, 441, 475, 560, 577, 587, 613, 646, 666, 677, 692, 701, 716, 721, 758, 776, 802, 827, 838, 868, 889, 913, 954, 975, 994, 1004, 1025, 1043, 1052, 1058, 1073, 1093, 1106, 1128, 1154, 1178, 1207, 1216, 1238, 1249, 1256, 1259, 1280, 1290, 1309, 1322, 1337, 1364, 1375, 1398, 1413, 1421, 1442, 1451, 1484, 1494, 1498, 1502, 1507, 1516, 1521, 1524, 1676, 2958, 3048, 3049, 3068, 3073, 3081, 3087, 3114, 3121, 3135, 3148, 3247, 3500, 3558
Zero-point energy: 687 kJ/mol
Entropy at 298.15 K (vibrations below 60 cm^-1 counted as 60): 527.9 J/(mol K)
Rotational constants (GHz): 0.531, 0.301, 0.259

**C[C@H](c1nncs1)S(=O)(=O)[C@H](Cl)N(C)C, C7H12ClN3O2S2**

Harmonic vibrations (cm^-1): 23, 40, 63, 85, 99, 126, 169, 182, 199, 219, 225, 229, 242, 252, 275, 290, 327, 331, 414, 420, 500, 514, 569, 596, 623, 651, 684, 716, 751, 788, 799, 832, 875, 916, 978, 1040, 1056, 1075, 1103, 1120, 1127, 1180, 1189, 1201, 1231, 1241, 1244, 1270, 1310, 1349, 1369, 1388, 1416, 1439, 1449, 1478, 1484, 1499, 1501, 1506, 1512, 1514, 1526, 2998, 3014, 3051, 3100, 3107, 3108, 3132, 3135, 3144, 3154, 3175, 3247
Zero-point energy: 533 kJ/mol
Entropy at 298.15 K (vibrations below 60 cm^-1 counted as 60): 536.8 J/(mol K)
Rotational constants (GHz): 0.688, 0.343, 0.301

**C[C@H](c1nncs1)S(=O)(=O)[C@@H](Cl)N(C)C, C7H12ClN3O2S2**

Harmonic vibrations (cm^-1): 27, 52, 74, 78, 113, 136, 167, 182, 198, 215, 224, 233, 240, 254, 270, 291, 323, 340, 398, 422, 501, 530, 574, 592, 629, 646, 670, 715, 762, 782, 792, 830, 875, 915, 977, 1041, 1061, 1074, 1103, 1112, 1125, 1182, 1188, 1199, 1227, 1241, 1255, 1273, 1310, 1348, 1369, 1391, 1415, 1441, 1448, 1479, 1488, 1493, 1503, 1505, 1510, 1512, 1524, 2999, 3014, 3055, 3094, 3100, 3104, 3106, 3140, 3141, 3150, 3176, 3243
Zero-point energy: 533 kJ/mol
Entropy at 298.15 K (vibrations below 60 cm^-1 counted as 60): 534.2 J/(mol K)
Rotational constants (GHz): 0.669, 0.413, 0.315